# Computed conformers of CO/C(CC(C)(C)C)=N\CCc1ccccc1 (isolated molecules, atoms numbered as in the SMILES, hydrogens last, ±0.4 kJ/mol)

| conformer | shape | ΔE (kJ/mol) |
| --- | --- | --- |
| 1 | C1-O2-C3-C4 -28°; O2-C3-C4-C5 -172°; C3-C4-C5-C6 -63°; C3-N9-C10-C11 -98°; N9-C10-C11-C12 64° | 0.00 |
| 2 | C1-O2-C3-C4 -38°; O2-C3-C4-C5 -86°; C3-C4-C5-C6 55°; C3-N9-C10-C11 -102°; N9-C10-C11-C12 64° | 0.30 |
| 3 | C1-O2-C3-C4 14°; O2-C3-C4-C5 178°; C3-C4-C5-C6 63°; C3-N9-C10-C11 160°; N9-C10-C11-C12 -65° | 7.33 |
| 4 | C1-O2-C3-C4 5°; O2-C3-C4-C5 -176°; C3-C4-C5-C6 179°; C3-N9-C10-C11 -82°; N9-C10-C11-C12 -179° | 9.94 |
| 5 | C1-O2-C3-C4 -30°; O2-C3-C4-C5 -87°; C3-C4-C5-C6 -178°; C3-N9-C10-C11 -83°; N9-C10-C11-C12 -177° | 10.18 |